**Deprotonation enthalpies of CC(=O)Nc1ccc(NC(C)=O)nc1 (computed, isolated molecules, 298.15 K, ±0.03 eV)**

ion formed	atom	deprotonation enthalpy (eV)
CC(=O)[N-]c1ccc(NC(C)=O)nc1	N	14.817
CC(=O)[N-]c1ccc(NC(C)=O)cn1	N	14.989
[CH2-]C(=O)Nc1ccc(NC(C)=O)cn1	C	15.631
[CH2-]C(=O)Nc1ccc(NC(C)=O)nc1	C	15.746